# Calculated enthalpies of isomers (gas phase, 298.15 K)

## C4H3NO2S2 (±0.4 kcal/mol)

isomer,enthalpy above the lowest of these (kcal/mol)
O=C(O)c1nc(S)cs1,0.0
O=[N+]([O-])c1ccc(S)s1,79.8

## C7H16O2Si (±0.5 kcal/mol)

isomer,enthalpy above the lowest of these (kcal/mol)
COCCC(=O)[Si](C)(C)C,23.6
C=CCC(O)(O)[Si](C)(C)C,16.0
CC(=O)[C@@H](O)C[Si](C)(C)C,0.0
CO[C@@](O)([SiH3])CC1CCC1,64.3
COCC(=O)C[Si](C)(C)C,13.5
CCC(=O)[C@@H](O)[Si](C)(C)C,3.1
C=CC(O)(O)C[Si](C)(C)C,10.3
C[Si](C)(C)[C@@H](O)C[C@H]1CO1,35.5

## C9H7F3O2 (±0.6 kcal/mol)

isomer,enthalpy above the lowest of these (kcal/mol)
C#CC/C(=C\C=C)C(=O)OC(F)(F)F,70.3
O=COCc1ccc(C(F)(F)F)cc1,12.0
O=C[C@@H](OC(F)(F)F)c1ccccc1,24.0
O=C(O)[C@@H](c1ccccc1)C(F)(F)F,0.0
O=C[C@@H](/C=C/c1ccco1)C(F)(F)F,46.2
O=C(CC(F)(F)F)Oc1ccccc1,9.3

## C9H10N6 (±0.2 kcal/mol)

isomer,enthalpy above the lowest of these (kcal/mol)
NC/C(=N/c1ncn[nH]1)c1cccnc1,3.2
NC/C(=N\c1ncn[nH]1)c1cccnc1,0.0

## C11H12OS (±0.2 kcal/mol)

isomer,enthalpy above the lowest of these (kcal/mol)
Cc1ccc(/C=C/[C@@H](S)C=O)cc1,0.0
Cc1ccc(/C=C\[C@@H](S)C=O)cc1,1.3

## C14H17F2N3O2 (±0.3 kcal/mol)

isomer,enthalpy above the lowest of these (kcal/mol)
O=C(Oc1cnncc1C(F)F)[C@@H]1CN[C@H]2CCC[C@@H]2C1,0.8
O=C(Oc1cnncc1C(F)F)[C@@H]1CN[C@@H]2CCC[C@H]2C1,0.0
O=C(Oc1cnncc1C(F)F)[C@@H]1CN[C@H]2CCC[C@H]2C1,0.0
O=C(Oc1cnncc1C(F)F)[C@@H]1CN[C@@H]2CCC[C@@H]2C1,3.1